# Computed geometry of C=C[C@@H]1C=CCC[C@@H]1CC#N, C10H13N (isolated molecules, Å, at the energy minimum)

24
C=C[C@@H]1C=CCC[C@@H]1CC#N
H 0.03 2.10 -0.92
C 0.42 -0.65 -0.40
H 0.83 2.68 0.54
H -0.55 -0.45 3.07
H -0.93 1.60 1.87
H 0.08 -2.83 -0.15
H -0.46 -0.21 -3.75
H 1.22 -0.51 -3.04
C 2.08 1.77 -0.86
H -1.15 -2.73 1.91
N 3.10 1.66 -1.38
C -0.11 -1.87 0.32
H -1.71 0.77 0.53
C -0.91 0.69 1.27
H -2.19 -0.56 2.48
C 0.78 1.86 -0.17
H -1.44 -0.28 -1.54
H 1.20 0.37 1.30
C -1.15 -0.53 2.16
C 0.16 -0.37 -2.88
C -0.37 -0.41 -1.66
C -0.81 -1.81 1.45
C 0.43 0.56 0.55
H 1.45 -0.85 -0.70

Rotational constants (GHz): 1.695, 0.857, 0.682